C56 fullerenes with a closed shell (from a machine-learned potential, ±17 kJ/mol), computed

C56 no. 846: pairs of pentagons that share an edge 6; roundness (shortest over longest axis) 0.85; energy above the lowest C56 cage with a closed shell 178 kJ/mol. C56 no. 720: pairs of pentagons that share an edge 6; roundness (shortest over longest axis) 0.76; energy above the lowest C56 cage with a closed shell 227 kJ/mol. C56 no. 787: pairs of pentagons that share an edge 7; roundness (shortest over longest axis) 0.79; energy above the lowest C56 cage with a closed shell 324 kJ/mol. C56 no. 571: pairs of pentagons that share an edge 7; roundness (shortest over longest axis) 0.73; energy above the lowest C56 cage with a closed shell 352 kJ/mol. C56 no. 658: pairs of pentagons that share an edge 7; roundness (shortest over longest axis) 0.70; energy above the lowest C56 cage with a closed shell 356 kJ/mol. C56 no. 777: pairs of pentagons that share an edge 7; roundness (shortest over longest axis) 0.78; energy above the lowest C56 cage with a closed shell 364 kJ/mol. C56 no. 664: pairs of pentagons that share an edge 7; roundness (shortest over longest axis) 0.69; energy above the lowest C56 cage with a closed shell 368 kJ/mol. C56 no. 444: pairs of pentagons that share an edge 8; roundness (shortest over longest axis) 0.73; energy above the lowest C56 cage with a closed shell 380 kJ/mol. C56 no. 507: pairs of pentagons that share an edge 8; roundness (shortest over longest axis) 0.80; energy above the lowest C56 cage with a closed shell 413 kJ/mol. C56 no. 705: pairs of pentagons that share an edge 9; roundness (shortest over longest axis) 0.79; energy above the lowest C56 cage with a closed shell 446 kJ/mol. C56 no. 868: pairs of pentagons that share an edge 8; roundness (shortest over longest axis) 0.69; energy above the lowest C56 cage with a closed shell 496 kJ/mol. C56 no. 586: pairs of pentagons that share an edge 9; roundness (shortest over longest axis) 0.73; energy above the lowest C56 cage with a closed shell 507 kJ/mol. C56 no. 492: pairs of pentagons that share an edge 9; roundness (shortest over longest axis) 0.72; energy above the lowest C56 cage with a closed shell 508 kJ/mol. C56 no. 464: pairs of pentagons that share an edge 9; roundness (shortest over longest axis) 0.76; energy above the lowest C56 cage with a closed shell 510 kJ/mol. C56 no. 749: pairs of pentagons that share an edge 8; roundness (shortest over longest axis) 0.66; energy above the lowest C56 cage with a closed shell 517 kJ/mol. C56 no. 460: pairs of pentagons that share an edge 9; roundness (shortest over longest axis) 0.74; energy above the lowest C56 cage with a closed shell 532 kJ/mol. C56 no. 570: pairs of pentagons that share an edge 9; roundness (shortest over longest axis) 0.70; energy above the lowest C56 cage with a closed shell 538 kJ/mol. C56 no. 298: pairs of pentagons that share an edge 10; roundness (shortest over longest axis) 0.64; energy above the lowest C56 cage with a closed shell 558 kJ/mol. C56 no. 756: pairs of pentagons that share an edge 9; roundness (shortest over longest axis) 0.63; energy above the lowest C56 cage with a closed shell 574 kJ/mol. C56 no. 605: pairs of pentagons that share an edge 9; roundness (shortest over longest axis) 0.69; energy above the lowest C56 cage with a closed shell 578 kJ/mol. C56 no. 419: pairs of pentagons that share an edge 10; roundness (shortest over longest axis) 0.71; energy above the lowest C56 cage with a closed shell 586 kJ/mol. C56 no. 623: pairs of pentagons that share an edge 10; roundness (shortest over longest axis) 0.62; energy above the lowest C56 cage with a closed shell 588 kJ/mol. C56 no. 140: pairs of pentagons that share an edge 11; roundness (shortest over longest axis) 0.69; energy above the lowest C56 cage with a closed shell 610 kJ/mol. C56 no. 315: pairs of pentagons that share an edge 11; roundness (shortest over longest axis) 0.64; energy above the lowest C56 cage with a closed shell 642 kJ/mol. C56 no. 39: pairs of pentagons that share an edge 11; roundness (shortest over longest axis) 0.58; energy above the lowest C56 cage with a closed shell 658 kJ/mol. C56 no. 106: pairs of pentagons that share an edge 10; roundness (shortest over longest axis) 0.61; energy above the lowest C56 cage with a closed shell 667 kJ/mol. C56 no. 306: pairs of pentagons that share an edge 10; roundness (shortest over longest axis) 0.59; energy above the lowest C56 cage with a closed shell 694 kJ/mol. C56 no. 55: pairs of pentagons that share an edge 11; roundness (shortest over longest axis) 0.58; energy above the lowest C56 cage with a closed shell 719 kJ/mol. C56 no. 10: pairs of pentagons that share an edge 12; roundness (shortest over longest axis) 0.55; energy above the lowest C56 cage with a closed shell 767 kJ/mol. C56 no. 1: pairs of pentagons that share an edge 16; roundness (shortest over longest axis) 0.46; energy above the lowest C56 cage with a closed shell 1142 kJ/mol.

Isomers of C58 with a closed shell (from a machine-learned potential, ±0.17 eV)

cage,pairs of pentagons that share an edge,roundness (shortest over longest axis),energy above the lowest C58 cage with a closed shell (eV)
C58 no. 455,7,0.71,2.75
C58 no. 912,7,0.77,2.78
C58 no. 948,8,0.89,3.66
C58 no. 913,8,0.75,4.14
C58 no. 559,9,0.72,4.24
C58 no. 303,9,0.65,4.93
C58 no. 153,11,0.67,5.74
C58 no. 151,11,0.64,6.60